Relaxed molecules, calculated positions (Å). Atoms in the order of the SMILES, hydrogens last

CCOCP(C)C:

Bonds of each atom but hydrogen, with their lengths:
C1: C2 1.509, H8 1.088, H9 1.088, H10 1.088
C2: C1 1.509, O3 1.415, H11 1.096, H12 1.097
O3: C2 1.415, C4 1.411
C4: O3 1.411, P5 1.841, H13 1.098, H14 1.098
P5: C4 1.841, C6 1.835, C7 1.835
C6: P5 1.835, H15 1.090, H16 1.089, H17 1.089
C7: P5 1.835, H18 1.088, H19 1.091, H20 1.089

20
CCOCP(C)C
C 2.037 1.865 -0.882
C 0.929 1.031 -1.476
O 0.297 0.319 -0.429
C -0.755 -0.494 -0.900
P -1.591 -1.423 0.452
C -1.914 -0.034 1.607
C -0.114 -2.152 1.261
H 1.634 2.565 -0.153
H 2.765 1.228 -0.384
H 2.544 2.430 -1.662
H 0.194 1.663 -1.987
H 1.325 0.323 -2.214
H -0.380 -1.224 -1.630
H -1.513 0.114 -1.411
H -2.686 0.614 1.193
H -2.284 -0.434 2.550
H -1.014 0.552 1.788
H 0.638 -1.395 1.475
H -0.421 -2.632 2.191
H 0.316 -2.917 0.616

C=CCN/C=C/c1ccc(OC)cc1:

Bonds of each atom but hydrogen, with their lengths:
C1: C2 1.332, H15 1.082, H16 1.080
C2: C1 1.332, C3 1.494, H17 1.083
C3: C2 1.494, N4 1.449, H18 1.093, H19 1.097
N4: C3 1.449, C5 1.385, H20 1.006
C5: N4 1.385, C6 1.345, H21 1.082
C6: C5 1.345, C7 1.465, H22 1.083
C7: C6 1.465, C8 1.395, C14 1.402
C8: C7 1.395, C9 1.393, H23 1.082
C9: C8 1.393, C10 1.391, H24 1.080
C10: C9 1.391, O11 1.363, C13 1.394
O11: C10 1.363, C12 1.412
C12: O11 1.412, H25 1.085, H26 1.091, H27 1.092
C13: C10 1.394, C14 1.384, H28 1.081
C14: C7 1.402, C13 1.384, H29 1.081

Double bonds: C1=C2, C5=C6
Aromatic bonds: C7:C8, C7:C14, C8:C9, C9:C10, C10:C13, C13:C14

C5=C6 E: N4 and C7 on opposite sides

29
C=CCN/C=C/c1ccc(OC)cc1
C 0.214 4.964 -3.352
C -0.228 4.608 -2.147
C 0.138 3.321 -1.483
N -1.052 2.528 -1.247
C -0.921 1.270 -0.683
C 0.178 0.780 -0.083
C 0.255 -0.533 0.563
C -0.639 -1.572 0.305
C -0.540 -2.804 0.947
C 0.484 -3.026 1.862
O 0.677 -4.192 2.540
C -0.246 -5.232 2.293
C 1.401 -2.009 2.122
C 1.284 -0.788 1.481
H 0.880 4.322 -3.914
H -0.070 5.904 -3.802
H -0.899 5.259 -1.600
H 0.600 3.524 -0.514
H 0.875 2.778 -2.088
H -1.719 2.571 -1.999
H -1.832 0.687 -0.718
H 1.072 1.388 -0.025
H -1.426 -1.438 -0.425
H -1.255 -3.578 0.711
H 0.061 -6.061 2.922
H -0.223 -5.542 1.247
H -1.262 -4.931 2.557
H 2.195 -2.195 2.832
H 1.998 -0.006 1.700

[SiH3][C@@H]1[C@H]2C=CC=C[C@@H]12:

Bonds of each atom but hydrogen, with their lengths:
Si1: C2 1.847, H9 1.477, H10 1.479, H11 1.476
C2: Si1 1.847, C3 1.517, C8 1.517, H12 1.083
C3: C2 1.517, C4 1.468, C8 1.536, H13 1.082
C4: C3 1.468, C5 1.347, H14 1.082
C5: C4 1.347, C6 1.451, H15 1.081
C6: C5 1.451, C7 1.347, H16 1.081
C7: C6 1.347, C8 1.468, H17 1.081
C8: C2 1.517, C3 1.536, C7 1.468, H18 1.082

Double bonds: C4=C5, C6=C7

18
[SiH3][C@@H]1[C@H]2C=CC=C[C@@H]12
Si -1.341 -2.277 0.778
C -0.592 -0.804 -0.046
C 0.824 -0.405 0.323
C 1.693 0.177 -0.707
C 1.373 1.322 -1.341
C 0.247 2.130 -0.911
C -0.517 1.762 0.135
C -0.368 0.450 0.777
H -0.960 -3.530 0.095
H -0.833 -2.314 2.167
H -2.814 -2.186 0.809
H -0.846 -0.609 -1.081
H 1.309 -1.015 1.074
H 2.618 -0.334 -0.938
H 2.021 1.707 -2.116
H 0.090 3.091 -1.380
H -1.254 2.442 0.540
H -0.650 0.389 1.820